Calculated conformers (isolated molecules, atoms numbered as in the SMILES, hydrogens last, machine-learned potential, ±0.004 eV)

NN[C@@H](O[C@@H]1SOC[C@@H]1CCCO)[C@@H]1CCCCN1

conformer,shape,ΔE (eV)
1,H20-N1-N2-C3 -84°; N1-N2-C3-O4 165°; N2-C3-O4-C5 -68°; C3-O4-C5-S6 -72°; C8-C9-C10-C11 63°; hydrogen bond N1-H···N19 2.21 Å,0.000
2,H20-N1-N2-C3 84°; N1-N2-C3-O4 153°; N2-C3-O4-C5 -65°; C3-O4-C5-S6 -145°; C8-C9-C10-C11 97°; C3 on C14 axial,0.001
3,H20-N1-N2-C3 -107°; N1-N2-C3-O4 -44°; N2-C3-O4-C5 -65°; C3-O4-C5-S6 -69°; C8-C9-C10-C11 -177°,0.034
4,H20-N1-N2-C3 83°; N1-N2-C3-O4 155°; N2-C3-O4-C5 -70°; C3-O4-C5-S6 -71°; C8-C9-C10-C11 71°,0.042

NN[C@@H](O[C@@H]1SOC[C@@H]1CCCO)[C@H]1CCCCN1

conformer,shape,ΔE (eV)
1,H20-N1-N2-C3 -153°; N1-N2-C3-O4 170°; N2-C3-O4-C5 -71°; C3-O4-C5-S6 -79°; C8-C9-C10-C11 -49°; C3 on C14 equatorial; hydrogen bond N19-H···O13 2.28 Å,0.000
2,H20-N1-N2-C3 -152°; N1-N2-C3-O4 168°; N2-C3-O4-C5 -69°; C3-O4-C5-S6 -73°; C8-C9-C10-C11 -175°; C3 on C14 equatorial,0.026
3,H20-N1-N2-C3 18°; N1-N2-C3-O4 -36°; N2-C3-O4-C5 -68°; C3-O4-C5-S6 -69°; C8-C9-C10-C11 -51°; C3 on C14 equatorial; hydrogen bond N1-H···O4 2.23 Å,0.183
4,H20-N1-N2-C3 24°; N1-N2-C3-O4 155°; N2-C3-O4-C5 -67°; C3-O4-C5-S6 -72°; C8-C9-C10-C11 -51°; C3 on C14 equatorial,0.236
5,H20-N1-N2-C3 -86°; N1-N2-C3-O4 58°; N2-C3-O4-C5 -109°; C3-O4-C5-S6 -98°; C8-C9-C10-C11 70°,0.419